Reaction thermochemistry, computed (isolated molecules, 298.15 K, from a machine-learned potential, ±2 kJ/mol)

reaction	ΔH (kJ/mol)	Gibbs energy of reaction (kJ/mol)
OCC=CC(F)(F)F + Br -> OCCC(Br)C(F)(F)F	-68	-21
OCC=COC(F)(F)F + Cl -> OCC(Cl)COC(F)(F)F	-69	-21